Computed effects of one substituent (gas phase, 298.15 K, from a machine-learned potential, ±2 kJ/mol)

Bond dissociation enthalpy

| substituent | molecule | product | bond dissociation enthalpy (kJ/mol) |
| --- | --- | --- | --- |
| acetyl | C#CCC(CC=O)C(C)=O | C#C[CH2] + CC(=O)[CH]CC=O | 299 |
| hydroxy | C#CCC(O)CC=O | C#C[CH2] + O=CC[CH]O | 320 |
| cyclopropyl | C#CCC(CC=O)C1CC1 | C#C[CH2] + O=CC[CH]C1CC1 | 322 |
| methyl | C#CCC(C)CC=O | C#C[CH2] + C[CH]CC=O | 327 |
| trifluoromethoxy | C#CCC(CC=O)OC(F)(F)F | C#C[CH2] + O=CC[CH]OC(F)(F)F | 328 |
| H | C#CCCCC=O | C#C[CH2] + [CH2]CC=O | 331 |
| cyanomethyl | C#CCC(CC#N)CC=O | C#C[CH2] + N#CC[CH]CC=O | 332 |
| difluoromethyl | C#CCC(CC=O)C(F)F | C#C[CH2] + O=CC[CH]C(F)F | 333 |

| substituent | molecule | product | bond dissociation enthalpy (kJ/mol) |
| --- | --- | --- | --- |
| mercapto | CC(=O)c1cccnc1S | CC(=O)c1[c]ccnc1S + [H] | 461 |
| acetoxy | CC(=O)Oc1ncccc1C(C)=O | CC(=O)Oc1ncc[c]c1C(C)=O + [H] | 467 |
| formyl | CC(=O)c1cccnc1C=O | CC(=O)c1[c]ccnc1C=O + [H] | 472 |
| methylsulfonyl | CC(=O)c1cccnc1S(C)(=O)=O | CC(=O)c1[c]ccnc1S(C)(=O)=O + [H] | 473 |
| phenyl | CC(=O)c1cccnc1-c1ccccc1 | CC(=O)c1[c]ccnc1-c1ccccc1 + [H] | 474 |
| dimethylamino | CC(=O)c1cccnc1N(C)C | CC(=O)c1[c]ccnc1N(C)C + [H] | 475 |
| nitro | CC(=O)c1cccnc1[N+](=O)[O-] | CC(=O)c1[c]ccnc1[N+](=O)[O-] + [H] | 475 |
| fluoro | CC(=O)c1cccnc1F | CC(=O)c1[c]ccnc1F + [H] | 482 |

Deprotonation enthalpy

| substituent | molecule | product | deprotonation enthalpy (kJ/mol) |
| --- | --- | --- | --- |
| methylsulfonyl | CS(=O)(=O)CC(O)C#N | CS(=O)(=O)C[C-](O)C#N | 1482 |
| fluoro | N#CC(O)CF | N#C[C-](O)CF | 1502 |
| 4-cyanophenyl | N#Cc1ccc(CC(O)C#N)cc1 | N#Cc1ccc(C[C-](O)C#N)cc1 | 1516 |
| dimethylamino | CN(C)CC(O)C#N | CN(C)C[C-](O)C#N | 1558 |
| 4-methoxyphenyl | COc1ccc(CC(O)C#N)cc1 | COc1ccc(C[C-](O)C#N)cc1 | 1561 |
| 4-aminophenyl | N#CC(O)Cc1ccc(N)cc1 | N#C[C-](O)Cc1ccc(N)cc1 | 1565 |
| 2-hydroxyethyl | N#CC(O)CCCO | N#C[C-](O)CCCO | 1566 |
| methoxymethyl | COCCC(O)C#N | COCC[C-](O)C#N | 1572 |